Reaction thermochemistry, calculated (gas phase, 298.15 K, machine-learned potential, ±2 kJ/mol)

| reaction | type | reaction enthalpy (kJ/mol) |
| --- | --- | --- |
| OCc1ccc(Cl)s1 + O[N+](=O)[O-] ⇌ O=[N+]([O-])c1cc(CO)sc1Cl + O | nitration of the aromatic ring with nitric acid | -103.1 |
| OCc1ccc(Cl)s1 + ClCl ⇌ OCc1cc(Cl)c(Cl)s1 + Cl | chlorination of the aromatic ring | -112.4 |
| OCc1ccc(Cl)s1 ⇌ O=Cc1ccc(Cl)s1 + [H][H] | loss of hydrogen from the alcohol | 56.6 |
| OCc1ccc(Cl)s1 + O[N+](=O)[O-] ⇌ O=[N+]([O-])c1cc(Cl)sc1CO + O | nitration of the aromatic ring with nitric acid | -121.6 |
| COc1coc(CO)n1 + C ⇌ CO + COc1coc(C)n1 | exchange of groups with methane | 14.7 |
| COc1coc(CO)n1 + ClCl ⇌ COc1coc(C(O)Cl)n1 + Cl | chlorination of a saturated carbon | -129.7 |
| COc1coc(CO)n1 + O[N+](=O)[O-] ⇌ COc1nc(CO)oc1[N+](=O)[O-] + O | nitration of the aromatic ring with nitric acid | -96.8 |
| COc1coc(CO)n1 + ClCl ⇌ OCc1nc(OCCl)co1 + Cl | chlorination of a saturated carbon | -125.0 |
| CP(C)C(O)C(O)CO + ClCl ⇌ CP(CCl)C(O)C(O)CO + Cl | chlorination of a saturated carbon | -108.9 |
| CP(C)C(O)C(O)CO + ClCl ⇌ CP(C)C(O)C(O)(Cl)CO + Cl | chlorination of a saturated carbon | -142.3 |
| CP(C)C(O)C(O)CO + C ⇌ CC(O)C(O)P(C)C + CO | exchange of groups with methane | 27.9 |
| CP(C)C(O)C(O)CO ⇌ CP(C)C(O)C(=O)CO + [H][H] | loss of hydrogen from the alcohol | 54.4 |
| C=CC(P(C)C)S(C)=O + ClCl ⇌ C=CC(P(C)C)S(=O)CCl + Cl | chlorination of a saturated carbon | -103.3 |
| C=CC(P(C)C)S(C)=O + Br ⇌ CC(Br)C(P(C)C)S(C)=O | addition of hydrogen bromide to the C=C bond | -58.5 |
| C=CC(P(C)C)S(C)=O + BrBr ⇌ CP(C)C(C(Br)CBr)S(C)=O | addition of bromine to the C=C bond | -103.8 |
| C=CC(P(C)C)S(C)=O + ClCl ⇌ C=CC(Cl)(P(C)C)S(C)=O + Cl | chlorination of a saturated carbon | -116.7 |
| [N-]=[N+]=NCC(F)F + C ⇌ CCN=[N+]=[N-] + FCF | exchange of groups with methane | 26.9 |
| [N-]=[N+]=NCC(F)F + ClCl ⇌ [N-]=[N+]=NC(Cl)C(F)F + Cl | chlorination of a saturated carbon | -111.4 |
| [N-]=[N+]=NCC(F)F + [H][H] ⇌ NCC(F)F + N#N | reduction of the azide with hydrogen | -330.4 |
| [N-]=[N+]=NCC(F)F + C ⇌ CC(F)F + CN=[N+]=[N-] | exchange of groups with methane | 4.6 |
| NCC=NCN + ClCl ⇌ NCC=NC(N)Cl + Cl | chlorination of a saturated carbon | -146.8 |
| NCC=NCN + C ⇌ C=NCN + CCN | exchange of groups with methane | 31.5 |
| NCC=NCN + ClCl ⇌ NCN=CC(N)Cl + Cl | chlorination of a saturated carbon | -146.6 |
| NCC=NCN + C ⇌ CC=NCN + CN | exchange of groups with methane | 14.4 |
| O=NOCCCl + O ⇌ OCCCl + O=NO | hydrolysis of the nitrite | 14.5 |
| O=NOCCCl ⇌ C=CON=O + Cl | loss of hydrogen chloride | 52.2 |
| O=NOCCCl + C ⇌ CCCl + CON=O | exchange of groups with methane | 17.0 |
| O=NOCCCl + O ⇌ O=NOCCO + Cl | exchange of chlorine for hydroxyl | 19.9 |
| COCCCCSC + C ⇌ CCCOC + CCSC | exchange of groups with methane | 12.8 |
| COCCCCSC + ClCl ⇌ CSCCCCOCCl + Cl | chlorination of a saturated carbon | -136.7 |
| COCCCCSC + C ⇌ CCCSC + CCOC | exchange of groups with methane | 11.8 |
| COCCCCSC + OO ⇌ COCCCCS(C)=O + O | oxidation of the sulfur atom with hydrogen peroxide | -220.5 |